Calculated proton affinities of NC(O)CC1CO1 (isolated molecules, 298.15 K, ±0.019 eV)

ion formed	atom	proton affinity (eV)
[NH3+]C(O)CC1CO1	N	9.594